# Proton affinities, computed (isolated molecules, 298.15 K, machine-learned potential, ±0.5 kcal/mol)

## C=Cc1cocc1C=O

ion formed: atom, proton affinity (kcal/mol)
- C=Cc1cocc1C=[OH+]: O, 202.4

## CN(C)c1nnco1

- CN(C)c1[nH+]nco1: N, 222.8
- CN(C)c1n[nH+]co1: N, 216.8
- C[NH+](C)c1nnco1: N, 200.6

## N#CC1CCC(Cc2ccccc2)C1

- [NH+]#CC1CCC(Cc2ccccc2)C1: N, 196.4

## CC(C)C1CCCC(C(C)(C)C)N1

- CC(C)C1CCCC(C(C)(C)C)[NH2+]1: N, 236.6

## CC(=O)NN1CCC(F)CC1

- CC(=O)N[NH+]1CCC(F)CC1: N, 224.4
- CC(=[OH+])NN1CCC(F)CC1: O, 222.0

## C=CC1COC(OC)C1

- C=CC1COC([OH+]C)C1: O, 203.9
- C=CC1C[OH+]C(OC)C1: O, 199.7

## CC(C)N1CCOC(S)C1

- CC(C)[NH+]1CCOC(S)C1: N, 228.9
- CC(C)N1CC[OH+]C(S)C1: O, 196.8

## S=C(CCc1ccccc1)C1CC1

- [SH+]=C(CCc1ccccc1)C1CC1: S, 213.2

## CSC1CCC(C#N)O1

- C[SH+]C1CCC(C#N)O1: S, 200.7
- CSC1CCC(C#[NH+])O1: N, 189.7
- CSC1CCC(C#N)[OH+]1: O, 185.4

## O=C(CCl)c1cccc(O)c1

- Oc1cccc(C(=[OH+])CCl)c1: O, 204.2
- O=C(CCl)c1cccc([OH2+])c1: O, 174.2

## C=C=COc1ccccc1

- C=C=C[OH+]c1ccccc1: O, 186.9

## C#Cc1coc(C(=O)O)n1

- C#Cc1coc(C(=O)O)[nH+]1: N, 206.4
- C#Cc1coc(C(O)=[OH+])n1: O, 191.6
- C#Cc1coc(C(=O)[OH2+])n1: O, 171.1